Calculated tautomeric equilibria (gas phase, 298.15 K, ±1.5 kJ/mol)

tautomer A          tautomer B          ΔH (A to B) (kJ/mol)  ΔG (A to B) (kJ/mol)  B at equilibrium (%)
CC=NCC(C)=O         C=C(O)CN=CC         48.6                  50.9                  <1
CC=NCC(C)=O         CC=NC=C(C)O         4.7                   8.6                   3
CC=NCNC(C)=O        CC=NCN=C(C)O        43.8                  47.4                  <1
CC=NCNC(C)=O        C=C(O)NCN=CC        100.9                 104.3                 <1
CC=NC[N+](=O)[O-]   CC=NC=[N+]([O-])O   30.6                  34.1                  <1
CCC=NC[N+](=O)[O-]  CCC=NC=[N+]([O-])O  30.6                  33.8                  <1
CCCC=NCC(=O)OC      CCCC=NC=C(O)OC      67.4                  70.8                  <1
CCCC=NCC(C)=O       CCCC=NC=C(C)O       5.0                   8.1                   4
CCCC=NCC(C)=O       C=C(O)CN=CCCC       41.9                  45.2                  <1